**Enthalpies of isomers, computed (isolated molecules, 298.15 K)**

C8H13F2NO2 (±0.2 kcal/mol)

isomer: ΔH relative to the lowest isomer listed (kcal/mol)
- CC(C)(C)CC(=O)O/N=C/C(F)F: 0.0
- CC(C)(C)CC(=O)O/N=C\C(F)F: 2.5

C14H17NO2 (±0.3 kcal/mol)

- CC(=O)N[C@@H]1C[C@@H](c2ccccc2)CCC1=O: 2.8
- CC(=O)N[C@@H]1C[C@H](c2ccccc2)CCC1=O: 0.0

C4H7N3O2 (±0.4 kcal/mol)

- CC(=O)O[C@@H](C)N=[N+]=[N-]: 0.0
- N#C[C@@H](CCN)[N+](=O)[O-]: 44.6
- COC(=O)[C@@H](C)N=[N+]=[N-]: 8.6
- N#C[C@@H](CN)C[N+](=O)[O-]: 39.5
- CN(CCC#N)[N+](=O)[O-]: 53.6

C4H5BrF3NO2 (±0.5 kcal/mol)

- N=C(CBr)OCOC(F)(F)F: 21.2
- NC(=O)C[C@@H](Br)OC(F)(F)F: 0.0
- O=[N+]([O-])CC[C@@H](Br)C(F)(F)F: 71.0
- O=C(NCBr)OCC(F)(F)F: 0.1
- O=C(NCC(F)(F)F)OCBr: 2.2
- O=CN(CBr)COC(F)(F)F: 12.5
- N[C@@H](Br)C(=O)OCC(F)(F)F: 7.1
- O=C(COC(F)(F)F)NCBr: 5.6